Calculated enthalpies of homolysis (gas phase, 298.15 K, machine-learned potential, ±0.02 eV)

COC1CCCC(N)C1NN

| bond | radicals formed | enthalpy of homolysis (eV) |
| --- | --- | --- |
| N-N | COC1CCCC(N)C1[NH] + amino radical ([NH2]) | 2.805 |
| C-N | COC1[CH]C(N)CCC1 + [NH]N | 3.035 |
| N-H | COC1CCCC(N)C1[N]N + hydrogen atom ([H]) | 3.441 |
| C-O | methyl radical ([CH3]) + NNC1C(N)CCCC1[O] | 3.470 |
| N-H | COC1CCCC(N)C1N[NH] + hydrogen atom ([H]) | 3.514 |
| C-O | methoxy radical (C[O]) + NNC1[CH]CCCC1N | 3.798 |
| C-N | COC1CCC[CH]C1NN + amino radical ([NH2]) | 3.806 |
| C-H | COC1CCC[C](N)C1NN + hydrogen atom ([H]) | 3.943 |
| C-H | COC1CCCC(N)[C]1NN + hydrogen atom ([H]) | 4.055 |
| C-H | [CH2]OC1CCCC(N)C1NN + hydrogen atom ([H]) | 4.168 |
| C-H | CO[C]1CCCC(N)C1NN + hydrogen atom ([H]) | 4.176 |
| C-H | COC1C[CH]CC(N)C1NN + hydrogen atom ([H]) | 4.315 |
| C-H | COC1[CH]CCC(N)C1NN + hydrogen atom ([H]) | 4.318 |
| N-H | COC1CCCC([NH])C1NN + hydrogen atom ([H]) | 4.322 |
| C-H | COC1CC[CH]C(N)C1NN + hydrogen atom ([H]) | 4.355 |

COC1CCCC1(N)N

| bond | radicals formed | enthalpy of homolysis (eV) |
| --- | --- | --- |
| C-O | methyl radical ([CH3]) + NC1(N)CCCC1[O] | 3.516 |
| C-N | COC1CCC[C]1N + amino radical ([NH2]) | 3.601 |
| C-O | methoxy radical (C[O]) + NC1(N)[CH]CCC1 | 3.723 |
| C-H | CO[C]1CCCC1(N)N + hydrogen atom ([H]) | 4.113 |
| C-H | [CH2]OC1CCCC1(N)N + hydrogen atom ([H]) | 4.172 |
| C-H | COC1C[CH]CC1(N)N + hydrogen atom ([H]) | 4.192 |
| C-H | COC1[CH]CCC1(N)N + hydrogen atom ([H]) | 4.238 |
| C-H | COC1CC[CH]C1(N)N + hydrogen atom ([H]) | 4.286 |
| N-H | COC1CCCC1([NH])N + hydrogen atom ([H]) | 4.346 |